## Heats of reaction (calculated, gas phase, 298.15 K, ±0.7 kcal/mol)

| reaction | type | ΔH (kcal/mol) | ΔG (kcal/mol) |
| --- | --- | --- | --- |
| O=C(O)c1cccc(Cc2ccccc2)c1F + O -> O=Cc1cccc(Cc2ccccc2)c1F + OO | reverse of the oxidation of the C(=O)-H group with hydrogen peroxide | 84.5 | 82.8 |
| OC(O)c1cccc(Cc2ccccc2)c1F -> O=Cc1cccc(Cc2ccccc2)c1F + O | reverse of the hydration of the carbonyl group | 3.6 | -8.0 |
| O=Cc1ccc([N+](=O)[O-])c(Cc2ccccc2)c1F + O -> O=Cc1cccc(Cc2ccccc2)c1F + O[N+](=O)[O-] | reverse of the nitration of the aromatic ring with nitric acid | 25.4 | 23.5 |
| O=Cc1ccc(Cl)c(Cc2ccccc2)c1F + Cl -> O=Cc1cccc(Cc2ccccc2)c1F + ClCl | reverse of the chlorination of the aromatic ring | 28.6 | 27.7 |
| COC(O)c1cccc(Cc2ccccc2)c1F -> O=Cc1cccc(Cc2ccccc2)c1F + CO | reverse of the addition of methanol to the carbonyl group | 8.4 | -4.5 |
| C=O + Cc1cccc(Cc2ccccc2)c1F -> O=Cc1cccc(Cc2ccccc2)c1F + C | reverse of the exchange of groups with methane | -10.5 | -8.9 |
| O=Cc1cccc(Cc2ccccc2[N+](=O)[O-])c1F + O -> O=Cc1cccc(Cc2ccccc2)c1F + O[N+](=O)[O-] | reverse of the nitration of the aromatic ring with nitric acid | 28.4 | 26.1 |
| CN=Cc1cccc(Cc2ccccc2)c1F + O -> O=Cc1cccc(Cc2ccccc2)c1F + CN | reverse of the imine formation with methylamine | 5.8 | 4.3 |
| C#CCO + CC(=O)CO -> C#CC(O)C(=O)CO + C | reverse of the exchange of groups with methane | -3.1 | -0.4 |
| C#CC(O)C=O + CCO -> C#CC(O)C(=O)CO + C | reverse of the exchange of groups with methane | -10.0 | -8.0 |
| C#CC(O)C(CO)=NO + O -> C#CC(O)C(=O)CO + NO | reverse of the oxime formation | 8.7 | 6.6 |
| C#CC(O)C(O)CO -> C#CC(O)C(=O)CO + [H][H] | reverse of the hydrogenation of the C=O bond | 17.4 | 7.7 |
| C#CC(O)C(O)(C#N)CO -> C#CC(O)C(=O)CO + C#N | reverse of the addition of hydrogen cyanide to the carbonyl group | 12.1 | 0.8 |
| C#CC(=O)C(=O)CO + [H][H] -> C#CC(O)C(=O)CO | reverse of the loss of hydrogen from the alcohol | -21.1 | -12.3 |
| C#CC(O)C(=O)C(O)Cl + Cl -> C#CC(O)C(=O)CO + ClCl | reverse of the chlorination of a saturated carbon | 30.8 | 29.9 |
| C#CC(O)C(O)(CO)OC -> C#CC(O)C(=O)CO + CO | reverse of the addition of methanol to the carbonyl group | 11.0 | -2.7 |
| C=CC1CCCC(c2ccccc2Cl)O1 + Cl -> C=CC1CCCC(c2ccccc2)O1 + ClCl | reverse of the chlorination of the aromatic ring | 30.0 | 29.1 |
| C=CC1CCCC(c2ccc([N+](=O)[O-])cc2)O1 + O -> C=CC1CCCC(c2ccccc2)O1 + O[N+](=O)[O-] | reverse of the nitration of the aromatic ring with nitric acid | 31.1 | 29.7 |
| BrCC(Br)C1CCCC(c2ccccc2)O1 -> C=CC1CCCC(c2ccccc2)O1 + BrBr | reverse of the addition of bromine to the C=C bond | 29.6 | 17.5 |
| OCCC1CCCC(c2ccccc2)O1 -> C=CC1CCCC(c2ccccc2)O1 + O | reverse of the addition of water to the C=C bond | 11.9 | 0.4 |
| CC(Br)C1CCCC(c2ccccc2)O1 -> C=CC1CCCC(c2ccccc2)O1 + Br | reverse of the addition of hydrogen bromide to the C=C bond | 19.8 | 8.7 |
| C=CC1CC(Cl)CC(c2ccccc2)O1 + Cl -> C=CC1CCCC(c2ccccc2)O1 + ClCl | reverse of the chlorination of a saturated carbon | 31.6 | 30.8 |
| CCC1CCCC(c2ccccc2)O1 -> C=CC1CCCC(c2ccccc2)O1 + [H][H] | reverse of the hydrogenation of the C=C bond | 31.6 | 23.1 |
| ClCCC1CCCC(c2ccccc2)O1 -> C=CC1CCCC(c2ccccc2)O1 + Cl | reverse of the addition of hydrogen chloride to the C=C bond | 17.0 | 6.1 |
| ClC1OCSC2CNCC12 + Cl -> C1OCC2CNCC2S1 + ClCl | reverse of the chlorination of a saturated carbon | 34.5 | 33.9 |
| O=S1COCC2CNCC21 + O -> C1OCC2CNCC2S1 + OO | reverse of the oxidation of the sulfur atom with hydrogen peroxide | 50.5 | 49.4 |
| ClC12CNCC1SCOC2 + Cl -> C1OCC2CNCC2S1 + ClCl | reverse of the chlorination of a saturated carbon | 33.3 | 32.5 |
| ClN=CC(Br)CCc1ccccc1 -> ClN=CC=CCc1ccccc1 + Br | reverse of the addition of hydrogen bromide to the C=C bond | 12.6 | 1.4 |
| ClN=CCC(Cl)Cc1ccccc1 -> ClN=CC=CCc1ccccc1 + Cl | reverse of the addition of hydrogen chloride to the C=C bond | 12.5 | 1.4 |
| ClN=CC=CCc1ccc(Cl)cc1 + Cl -> ClN=CC=CCc1ccccc1 + ClCl | reverse of the chlorination of the aromatic ring | 29.1 | 28.5 |
| ClN=CCC(Br)Cc1ccccc1 -> ClN=CC=CCc1ccccc1 + Br | reverse of the addition of hydrogen bromide to the C=C bond | 14.3 | 3.2 |
| ClN=CC(Cl)CCc1ccccc1 -> ClN=CC=CCc1ccccc1 + Cl | reverse of the addition of hydrogen chloride to the C=C bond | 10.0 | -1.5 |
| O=[N+]([O-])c1ccc(CC=CC=NCl)cc1 + O -> ClN=CC=CCc1ccccc1 + O[N+](=O)[O-] | reverse of the nitration of the aromatic ring with nitric acid | 29.5 | 27.5 |
| ClN=CC=CCc1cccc(Cl)c1 + Cl -> ClN=CC=CCc1ccccc1 + ClCl | reverse of the chlorination of the aromatic ring | 29.3 | 28.5 |
| OC(CC=NCl)Cc1ccccc1 -> ClN=CC=CCc1ccccc1 + O | reverse of the addition of water to the C=C bond | 8.3 | -3.8 |
| NC1CNCCCNC1 + 2 O -> O=[N+]([O-])C1CNCCCNC1 + 3 [H][H] | reverse of the reduction of the nitro group with hydrogen | 103.2 | 99.8 |
| O=[N+]([O-])C1CNCCCNC1Cl + Cl -> O=[N+]([O-])C1CNCCCNC1 + ClCl | reverse of the chlorination of a saturated carbon | 31.2 | 30.9 |
| O=[N+]([O-])C1CNCC(Cl)CNC1 + Cl -> O=[N+]([O-])C1CNCCCNC1 + ClCl | reverse of the chlorination of a saturated carbon | 31.3 | 31.1 |